Distorted molecules: calculated positions (bohr) and forces (hartree/bohr, ±0.00018); atoms in the order of the SMILES, hydrogens last

## CC(C)/C(=C/N)C1CC1

Energy above the relaxed shape: 0.0144 hartree

atom x y z Fx Fy Fz
C1 4.593 1.319 0.738 -0.0249 0.0055 0.0248
C2 2.465 -0.324 -0.388 0.0252 0.0158 -0.0066
C3 3.072 -3.089 0.002 -0.0209 -0.0083 0.0160
C4 -0.089 0.307 0.551 -0.0262 -0.0083 -0.0059
C5 -0.564 1.915 2.423 -0.0129 0.0138 0.0150
N6 -2.981 2.350 3.513 0.0401 0.0249 0.0234
C7 -2.307 -1.095 -0.582 0.0237 0.0640 -0.0552
C8 -2.583 -1.111 -3.507 0.0022 0.0079 0.0169
C9 -4.426 0.347 -1.873 0.0332 0.0063 -0.0047
H10 4.259 3.359 0.531 -0.0008 -0.0062 -0.0045
H11 4.719 1.003 2.809 0.0019 -0.0012 -0.0108
H12 6.359 0.864 -0.091 0.0171 -0.0051 -0.0081
H13 2.557 0.046 -2.428 -0.0048 -0.0018 -0.0001
H14 4.871 -3.553 -0.759 0.0159 -0.0050 -0.0096
H15 3.160 -3.488 2.063 -0.0040 -0.0005 -0.0121
H16 1.604 -4.277 -0.908 0.0097 0.0038 0.0077
H17 0.948 2.968 3.329 -0.0035 -0.0018 -0.0007
H18 -3.173 4.133 4.276 0.0008 -0.0197 -0.0095
H19 -4.429 1.838 2.495 -0.0222 -0.0077 -0.0184
H20 -2.812 -2.720 0.237 -0.0190 -0.0599 0.0320
H21 -1.226 0.054 -4.559 -0.0070 -0.0109 0.0042
H22 -3.279 -2.840 -4.382 0.0049 0.0067 0.0010
H23 -6.246 -0.387 -1.772 -0.0291 -0.0103 0.0043
H24 -4.296 2.389 -1.928 0.0006 -0.0020 0.0006

## C#CC/C(O)=C\c1ccc([N+](=O)[O-])cc1

Energy above the relaxed shape: 0.0217 hartree

atom x y z Fx Fy Fz
C1 3.610 2.549 6.368 -0.0522 -0.0790 -0.0350
C2 2.405 0.710 5.573 0.0464 0.0620 0.0346
C3 1.006 -1.438 4.753 -0.0169 -0.0161 -0.0382
C4 -1.728 -0.741 4.241 -0.0081 -0.0063 0.0115
O5 -3.052 -0.853 6.503 0.0073 0.0029 -0.0183
C6 -2.874 -0.233 2.019 0.0589 -0.0116 -0.0098
C7 -1.503 -0.159 -0.490 -0.0087 0.0131 0.0305
C8 0.896 0.933 -0.759 -0.0217 -0.0054 0.0317
C9 1.956 1.072 -3.067 0.0551 0.0175 -0.0236
C10 0.752 0.221 -5.173 -0.0467 -0.0353 -0.0065
N11 1.936 0.259 -7.630 -0.0169 0.0170 0.0197
O12 3.986 1.173 -7.748 0.0547 0.0162 -0.0015
O13 0.729 -0.396 -9.423 -0.0250 -0.0210 -0.0304
C14 -1.688 -0.890 -5.018 0.0356 0.0294 0.0290
C15 -2.754 -0.963 -2.644 -0.0306 -0.0168 0.0037
H16 4.655 4.050 6.947 0.0219 0.0331 0.0130
H17 0.984 -2.973 6.112 0.0024 0.0003 0.0042
H18 1.831 -2.179 2.946 -0.0057 0.0050 0.0163
H19 -4.745 -0.323 6.132 -0.0036 0.0005 0.0038
H20 -4.829 -0.071 2.023 -0.0342 0.0053 -0.0033
H21 1.862 1.719 0.855 0.0005 0.0003 0.0011
H22 3.876 1.868 -3.310 -0.0158 -0.0049 0.0021
H23 -2.707 -1.410 -6.605 -0.0128 -0.0120 -0.0285
H24 -4.689 -1.736 -2.378 0.0160 0.0059 -0.0057

## C1=CC[C@H](c2ccco2)CC1

Energy above the relaxed shape: 0.0283 hartree

atom x y z Fx Fy Fz
C1 -1.163 4.687 2.659 -0.0004 0.0004 0.0005
C2 0.161 4.820 0.518 0.0001 -0.0002 -0.0003
C3 0.913 2.540 -0.995 -0.0002 0.0005 0.0000
C4 0.621 0.101 0.537 0.0005 0.0003 0.0000
C5 0.964 -2.162 -1.092 0.0133 -0.0089 -0.0121
C6 -0.564 -4.101 -1.791 0.0093 -0.0059 -0.0080
C7 0.882 -5.654 -3.476 0.0559 0.0108 -0.0159
C8 3.377 -4.593 -3.793 -0.2107 0.0409 0.1166
O9 3.265 -2.405 -2.235 0.0205 -0.0084 -0.0143
C10 -1.941 0.083 1.861 0.0005 -0.0006 0.0001
C11 -2.108 2.246 3.756 0.0006 0.0001 -0.0003
H12 -1.597 6.410 3.677 0.0001 -0.0003 -0.0001
H13 0.744 6.651 -0.189 0.0000 -0.0001 0.0000
H14 -0.249 2.410 -2.702 0.0001 0.0000 0.0000
H15 2.861 2.730 -1.638 0.0002 -0.0002 -0.0001
H16 2.098 0.084 1.987 0.0002 -0.0001 0.0000
H17 -2.483 -4.394 -1.187 0.0005 -0.0011 -0.0009
H18 0.293 -7.360 -4.408 -0.0033 -0.0013 0.0005
H19 4.867 -4.991 -4.694 0.1136 -0.0260 -0.0655
H20 -2.245 -1.722 2.809 -0.0002 0.0002 -0.0001
H21 -3.422 0.293 0.437 -0.0002 0.0000 -0.0001
H22 -1.015 1.787 5.450 0.0000 -0.0001 -0.0001
H23 -4.057 2.482 4.384 -0.0004 0.0000 0.0001

## C[Si](C)(C)C(=O)C(=O)C(F)(F)F

Energy above the relaxed shape: 0.0427 hartree

atom x y z Fx Fy Fz
C1 -1.919 3.018 -2.144 0.0306 0.0630 0.0066
Si2 -1.928 0.178 -0.379 0.0148 -0.0584 0.0031
C3 -3.710 -2.483 -2.157 0.0009 0.0072 0.0199
C4 -2.862 0.602 3.000 -0.0709 -0.1248 -0.0637
C5 1.568 -1.247 -0.364 -0.0488 0.0833 0.0371
O6 2.092 -3.184 -1.242 0.0268 -0.0815 -0.0375
C7 3.544 0.346 1.008 0.0172 0.0211 0.0032
O8 3.052 2.430 1.845 0.0051 -0.0216 -0.0060
C9 6.279 -0.746 1.148 0.0322 0.0207 -0.0488
F10 6.294 -2.986 2.120 0.0000 -0.0160 0.0185
F11 7.359 -1.007 -1.278 -0.0274 0.0055 0.0269
F12 7.905 0.792 2.307 -0.0139 -0.0070 0.0084
H13 -0.760 4.570 -1.069 -0.0182 -0.0295 -0.0195
H14 -3.760 3.827 -2.297 -0.0170 0.0046 -0.0029
H15 -1.138 2.893 -4.034 0.0016 -0.0028 -0.0021
H16 -3.730 -4.289 -1.081 0.0043 0.0118 -0.0082
H17 -3.023 -2.814 -4.090 0.0005 0.0023 0.0089
H18 -5.680 -1.875 -2.260 -0.0016 -0.0009 -0.0034
H19 -4.828 1.127 2.942 -0.0108 0.0037 0.0038
H20 -2.810 -1.334 3.972 0.0019 0.0289 -0.0110
H21 -1.923 1.849 3.888 0.0727 0.0905 0.0668

## FC(F)CCc1ccc(C(F)(F)F)cc1

Energy above the relaxed shape: 0.0182 hartree

atom x y z Fx Fy Fz
F1 -5.551 4.859 2.666 0.0038 -0.0039 0.0029
C2 -3.153 4.010 2.257 0.0044 0.0202 -0.0086
F3 -1.592 5.262 3.905 -0.0033 0.0015 -0.0004
C4 -2.395 4.703 -0.452 -0.0031 -0.0356 0.0257
C5 0.315 3.962 -0.986 -0.0156 -0.0269 -0.0540
C6 0.817 1.088 -0.787 -0.0279 0.0487 -0.0246
C7 2.065 0.243 1.269 0.0160 -0.0174 0.0206
C8 2.471 -2.315 1.557 -0.0166 -0.0222 -0.0331
C9 1.594 -4.059 -0.234 -0.0234 0.0334 -0.0237
C10 1.849 -6.827 0.007 0.0271 -0.0120 0.0386
F11 2.024 -7.983 -2.177 -0.0002 -0.0062 -0.0109
F12 -0.094 -7.883 1.283 0.0081 0.0042 -0.0051
F13 4.037 -7.434 1.371 -0.0280 0.0061 -0.0156
C14 0.204 -3.145 -2.369 0.0219 0.0221 0.0330
C15 -0.164 -0.543 -2.619 0.0034 -0.0071 -0.0053
H16 -3.021 2.046 2.804 -0.0038 -0.0058 -0.0053
H17 -2.735 6.649 -0.720 -0.0014 0.0237 -0.0006
H18 -3.667 3.678 -1.663 -0.0060 -0.0046 -0.0075
H19 1.504 4.948 0.201 0.0283 0.0199 0.0268
H20 0.713 4.614 -2.967 0.0004 -0.0074 0.0167
H21 2.799 1.505 2.684 -0.0004 0.0045 0.0009
H22 3.458 -3.074 3.049 0.0218 -0.0102 0.0352
H23 -0.426 -4.383 -3.772 -0.0094 -0.0178 -0.0172
H24 -1.100 0.260 -4.299 0.0040 -0.0071 0.0114

## CO[C@H]1C[C@@H]1/C=C/S

Energy above the relaxed shape: 0.0669 hartree

atom x y z Fx Fy Fz
C1 -0.699 2.480 -4.841 0.0315 -0.0302 0.0529
O2 -1.407 -0.195 -3.948 0.0064 0.0620 -0.1271
C3 -1.443 -0.349 -1.520 -0.0180 0.0439 0.0434
C4 -1.039 -2.789 -0.653 -0.0507 -0.1274 0.0948
C5 0.978 -1.066 -0.255 0.0196 0.0570 0.0741
C6 1.447 0.115 2.425 0.0295 0.0294 -0.1272
C7 0.881 -0.943 4.467 -0.0488 -0.0821 0.0770
S8 1.357 0.117 7.453 0.0087 0.0206 0.0307
H9 -1.899 3.795 -3.792 -0.0039 -0.0014 -0.0095
H10 1.334 2.884 -4.091 -0.0329 -0.0098 -0.0164
H11 -0.753 2.649 -6.870 -0.0060 -0.0060 -0.0014
H12 -2.805 0.858 -0.563 0.0043 0.0018 0.0065
H13 -0.667 -4.326 -1.870 -0.0008 -0.0073 -0.0203
H14 -2.145 -3.753 1.188 0.0274 0.0351 -0.0492
H15 2.553 -1.242 -1.433 0.0221 0.0011 -0.0150
H16 2.414 1.945 2.442 -0.0029 -0.0058 -0.0019
H17 -0.170 -2.833 4.656 0.0184 0.0278 -0.0122
H18 2.483 2.358 6.905 -0.0039 -0.0085 0.0011